## Calculated reaction thermochemistry (gas phase, 298.15 K, ±0.03 eV)

reaction: reaction enthalpy (eV) | ΔG (eV)
CC(=O)CC(=O)OCCc1ccccc1 + hydroxylamine, NO -> CC(CC(=O)OCCc1ccccc1)=NO + water, O: -0.539 | -0.420
CC(=O)c1c[nH]c(CO)n1 + chlorine, ClCl -> CC(=O)c1c[nH]c(C(O)Cl)n1 + hydrogen chloride, Cl: -1.405 | -1.351
C=CC1CCCC(C(=O)O)C1 -> vinylcyclohexane, C=CC1CCCCC1 + carbon dioxide, O=C=O: -0.228 | -0.688
COC(CP(C)C)=NCCC#N + methane, C -> acetonitrile, CC#N + CCN=C(CP(C)C)OC: 0.121 | 0.079
COCC=CC=CCC(=O)O + hydrogen chloride, Cl -> COCC(Cl)CC=CCC(=O)O: -0.528 | -0.050
O=[N+]([O-])C1CN(Cc2ccccc2)CCO1 + chlorine, ClCl -> O=[N+]([O-])C1CN(Cc2ccc(Cl)cc2)CCO1 + hydrogen chloride, Cl: -1.273 | -1.242
COC(=O)CC(N)CO + chlorine, ClCl -> COC(=O)CC(N)C(O)Cl + hydrogen chloride, Cl: -1.555 | -1.520